Calculated isomers (isolated molecules, 298.15 K)

**C6H7NO2 (±0.4 kcal/mol)**

isomer                     relative enthalpy (kcal/mol)
C=C/C=C(/C=O)C(N)=O        0.0
CC(=O)O[C@@H]1C[C@@H]1C#N  8.4
c1nc2c(o1)COCC2            9.2
C=Cc1cc(OC)on1             43.3

**C8H12BrN3O (±0.6 kcal/mol)**

isomer                             relative enthalpy (kcal/mol)
Br[C@@H]1CC[C@@H](OCc2nc[nH]n2)C1  0.0
C=CCn1c(NC)nc(OC)c1Br              20.7

**C15H24N2O2S (±0.3 kcal/mol)**

isomer                                      relative enthalpy (kcal/mol)
CSc1cc(OC[C@@]2(N)CCCCC[C@]2(C)C=O)c[nH]1   0.0
CSc1cc(OC[C@@]2(N)CCCCC[C@@]2(C)C=O)c[nH]1  1.0

**C4H5ClO3 (±0.18 kcal/mol)**

isomer                  relative enthalpy (kcal/mol)
O=C(O)/C=C/[C@@H](O)Cl  0.0
O=C(O)/C=C\[C@@H](O)Cl  0.1

**C8H14O2 (±0.2 kcal/mol)**

isomer              relative enthalpy (kcal/mol)
COC(=O)C/C=C/C(C)C  0.0
COC(=O)C/C=C\C(C)C  1.3

**C7H7FO (±0.19 kcal/mol)**

isomer          relative enthalpy (kcal/mol)
F/C=C\Cc1ccco1  0.0
F/C=C/Cc1ccco1  0.2

**C8H17ClN2O (±0.2 kcal/mol)**

isomer                        relative enthalpy (kcal/mol)
CN[C@@]1(Cl)CCNC[C@@H](OC)C1  0.0
CN[C@@]1(Cl)CCNC[C@H](OC)C1   0.3

**C7H14NO2P (±0.5 kcal/mol)**

isomer                    relative enthalpy (kcal/mol)
CP(C)[C@@H](CC=O)CC(N)=O  0.0
CP(C)CC(=N)OC[C@@H]1CO1   43.6